# Bond dissociation enthalpies (computed, gas phase, 298.15 K, from a machine-learned potential, ±0.4 kcal/mol)

## C=CCC=CCOC

| bond | radicals formed | bond dissociation enthalpy (kcal/mol) |
| --- | --- | --- |
| C-C | [CH]=C + [CH2]C=CCOC | 85.9 |
| C-C | [CH2]C=C + [CH]=CCOC | 86.5 |
| C-C | [CH]=CCC=C + [CH2]OC | 97.4 |
| C-O | [CH2]C=CCC=C + C[O] | 70.5 |
| C-O | C=CCC=CC[O] + [CH3] | 83.8 |
| C-H | [CH]=CCC=CCOC + [H] | 111.3 |
| C-H | C=[C]CC=CCOC + [H] | 107.9 |
| C-H | C=C[CH]C=CCOC + [H] | 77.3 |
| C-H | C=CC[C]=CCOC + [H] | 108.7 |
| C-H | C=CCC=[C]COC + [H] | 109.7 |
| C-H | C=CCC=C[CH]OC + [H] | 81.0 |
| C-H | [CH2]OCC=CCC=C + [H] | 96.1 |

## C=CCC=CCc1ccccc1

| bond | radicals formed | bond dissociation enthalpy (kcal/mol) |
| --- | --- | --- |
| C-C | [CH]=C + [CH2]C=CCc1ccccc1 | 85.9 |
| C-C | [CH2]C=C + [CH]=CCc1ccccc1 | 86.7 |
| C-C | [CH]=CCC=C + [CH2]c1ccccc1 | 89.1 |
| C-C | [CH2]C=CCC=C + [c]1ccccc1 | 88.2 |
| C-H | [CH]=CCC=CCc1ccccc1 + [H] | 111.3 |
| C-H | C=[C]CC=CCc1ccccc1 + [H] | 107.8 |
| C-H | C=C[CH]C=CCc1ccccc1 + [H] | 75.3 |
| C-H | C=CC[C]=CCc1ccccc1 + [H] | 108.9 |
| C-H | C=CCC=[C]Cc1ccccc1 + [H] | 108.4 |
| C-H | C=CCC=C[CH]c1ccccc1 + [H] | 81.6 |
| C-H | C=CCC=CCc1[c]cccc1 + [H] | 112.6 |
| C-H | C=CCC=CCc1c[c]ccc1 + [H] | 112.5 |
| C-H | C=CCC=CCc1cc[c]cc1 + [H] | 112.9 |

## C=CCC=C[Si](C)(C)C

| bond | radicals formed | bond dissociation enthalpy (kcal/mol) |
| --- | --- | --- |
| C-C | [CH]=C + [CH2]C=C[Si](C)(C)C | 85.2 |
| C-C | [CH2]C=C + [CH]=C[Si](C)(C)C | 82.8 |
| C-Si | [CH]=CCC=C + C[Si](C)C | 102.1 |
| C-Si | C=CCC=C[Si](C)C + [CH3] | 91.1 |
| C-H | [CH]=CCC=C[Si](C)(C)C + [H] | 111.3 |
| C-H | C=[C]CC=C[Si](C)(C)C + [H] | 107.7 |
| C-H | C=C[CH]C=C[Si](C)(C)C + [H] | 74.7 |
| C-H | C=CC[C]=C[Si](C)(C)C + [H] | 105.8 |
| C-H | C=CCC=[C][Si](C)(C)C + [H] | 102.6 |
| C-H | [CH2][Si](C)(C)C=CCC=C + [H] | 101.3 |

## C=CCCl

| bond | radicals formed | bond dissociation enthalpy (kcal/mol) |
| --- | --- | --- |
| C-C | [CH]=C + [CH2]Cl | 98.7 |
| C-Cl | [CH2]C=C + [Cl] | 69.4 |
| C-H | [CH]=CCCl + [H] | 111.6 |
| C-H | C=[C]CCl + [H] | 107.8 |
| C-H | C=C[CH]Cl + [H] | 83.9 |

## C=CCN

| bond | radicals formed | bond dissociation enthalpy (kcal/mol) |
| --- | --- | --- |
| C-C | [CH]=C + [CH2]N | 93.2 |
| C-N | [CH2]C=C + [NH2] | 71.0 |
| C-H | [CH]=CCN + [H] | 111.3 |
| C-H | C=[C]CN + [H] | 107.7 |
| C-H | C=C[CH]N + [H] | 77.4 |
| N-H | C=CC[NH] + [H] | 100.4 |

## C=CCO

| bond | radicals formed | bond dissociation enthalpy (kcal/mol) |
| --- | --- | --- |
| C-C | [CH]=C + [CH2]O | 97.1 |
| C-O | [CH2]C=C + [OH] | 79.2 |
| C-H | [CH]=CCO + [H] | 111.2 |
| C-H | C=[C]CO + [H] | 108.9 |
| C-H | C=C[CH]O + [H] | 79.6 |
| O-H | C=CC[O] + [H] | 105.6 |